Conformers (computed, isolated molecules, atoms numbered as in the SMILES, hydrogens last, from a machine-learned potential, ±0.1 kcal/mol)

**CSC[C@H](CC=O)C(F)(F)F**

| conformer | shape | ΔE (kcal/mol) |
| --- | --- | --- |
| 1 | C1-S2-C3-C4 -72°; S2-C3-C4-C5 -51°; C3-C4-C5-C6 86°; C4-C5-C6-O7 38°; C3-C4-C8-F9 -56° | 0.00 |
| 2 | C1-S2-C3-C4 -67°; S2-C3-C4-C5 -64°; C3-C4-C5-C6 144°; C4-C5-C6-O7 -14°; C3-C4-C8-F9 -62° | 1.40 |
| 3 | C1-S2-C3-C4 102°; S2-C3-C4-C5 -62°; C3-C4-C5-C6 77°; C4-C5-C6-O7 -142°; C3-C4-C8-F9 64° | 2.37 |
| 4 | C1-S2-C3-C4 -165°; S2-C3-C4-C5 52°; C3-C4-C5-C6 64°; C4-C5-C6-O7 8°; C3-C4-C8-F9 70° | 2.58 |
| 5 | C1-S2-C3-C4 -76°; S2-C3-C4-C5 -69°; C3-C4-C5-C6 165°; C4-C5-C6-O7 143°; C3-C4-C8-F9 -61° | 3.01 |

**CSC[C@H](CC=O)c1ccc(C)cc1**

| conformer | shape | ΔE (kcal/mol) |
| --- | --- | --- |
| 1 | C1-S2-C3-C4 -70°; S2-C3-C4-C5 -51°; C3-C4-C5-C6 81°; C4-C5-C6-O7 45°; C3-C4-C8-C9 -113° | 0.00 |
| 2 | C1-S2-C3-C4 92°; S2-C3-C4-C5 65°; C3-C4-C5-C6 72°; C4-C5-C6-O7 1°; C3-C4-C8-C9 -82° | 0.69 |
| 3 | C1-S2-C3-C4 -70°; S2-C3-C4-C5 -64°; C3-C4-C5-C6 162°; C4-C5-C6-O7 -13°; C3-C4-C8-C9 -125° | 0.77 |
| 4 | C1-S2-C3-C4 71°; S2-C3-C4-C5 -172°; C3-C4-C5-C6 72°; C4-C5-C6-O7 5°; C3-C4-C8-C9 61° | 1.55 |
| 5 | C1-S2-C3-C4 -85°; S2-C3-C4-C5 -170°; C3-C4-C5-C6 166°; C4-C5-C6-O7 -11°; C3-C4-C8-C9 65° | 1.66 |

**CSC[C@H](CC=O)c1ccc(Cl)cc1**

| conformer | shape | ΔE (kcal/mol) |
| --- | --- | --- |
| 1 | C1-S2-C3-C4 -88°; S2-C3-C4-C5 -173°; C3-C4-C5-C6 72°; C4-C5-C6-O7 3°; C3-C4-C8-C9 72° | 0.00 |
| 2 | C1-S2-C3-C4 73°; S2-C3-C4-C5 -171°; C3-C4-C5-C6 73°; C4-C5-C6-O7 5°; C3-C4-C8-C9 63° | 0.11 |
| 3 | C1-S2-C3-C4 -86°; S2-C3-C4-C5 -171°; C3-C4-C5-C6 167°; C4-C5-C6-O7 -10°; C3-C4-C8-C9 -112° | 0.23 |
| 4 | C1-S2-C3-C4 -88°; S2-C3-C4-C5 -171°; C3-C4-C5-C6 68°; C4-C5-C6-O7 -122°; C3-C4-C8-C9 -107° | 0.81 |
| 5 | C1-S2-C3-C4 -178°; S2-C3-C4-C5 55°; C3-C4-C5-C6 65°; C4-C5-C6-O7 7°; C3-C4-C8-C9 84° | 0.87 |

**CSC[C@H](CC=O)c1ccc(N)cc1**

| conformer | shape | ΔE (kcal/mol) |
| --- | --- | --- |
| 1 | C1-S2-C3-C4 -87°; S2-C3-C4-C5 -173°; C3-C4-C5-C6 72°; C4-C5-C6-O7 3°; C3-C4-C8-C9 -106° | 0.00 |
| 2 | C1-S2-C3-C4 70°; S2-C3-C4-C5 -171°; C3-C4-C5-C6 73°; C4-C5-C6-O7 4°; C3-C4-C8-C9 -121° | 0.33 |
| 3 | C1-S2-C3-C4 -87°; S2-C3-C4-C5 -171°; C3-C4-C5-C6 67°; C4-C5-C6-O7 -123°; C3-C4-C8-C9 -108° | 0.56 |
| 4 | C1-S2-C3-C4 -179°; S2-C3-C4-C5 -65°; C3-C4-C5-C6 165°; C4-C5-C6-O7 -11°; C3-C4-C8-C9 -123° | 0.67 |
| 5 | C1-S2-C3-C4 -63°; S2-C3-C4-C5 -58°; C3-C4-C5-C6 176°; C4-C5-C6-O7 -82°; C3-C4-C8-C9 -116° | 0.78 |

**C[Si](C)(C)[C@H](CC=O)C[C@@H]1CO1**

| conformer | shape | ΔE (kcal/mol) |
| --- | --- | --- |
| 1 | C1-Si2-C5-C6 167°; Si2-C5-C6-C7 165°; C5-C6-C7-O8 -10°; Si2-C5-C9-C10 66°; C5-C9-C10-C11 145° | 0.00 |
| 2 | C1-Si2-C5-C6 79°; Si2-C5-C6-C7 83°; C5-C6-C7-O8 11°; Si2-C5-C9-C10 -61°; C5-C9-C10-C11 159° | 0.43 |
| 3 | C1-Si2-C5-C6 59°; Si2-C5-C6-C7 161°; C5-C6-C7-O8 140°; Si2-C5-C9-C10 -171°; C5-C9-C10-C11 -97° | 0.72 |
| 4 | C1-Si2-C5-C6 77°; Si2-C5-C6-C7 85°; C5-C6-C7-O8 5°; Si2-C5-C9-C10 -158°; C5-C9-C10-C11 37° | 0.99 |
| 5 | C1-Si2-C5-C6 175°; Si2-C5-C6-C7 163°; C5-C6-C7-O8 -5°; Si2-C5-C9-C10 -89°; C5-C9-C10-C11 -93° | 1.00 |

**C[Si](C)(C)[C@H](CC=O)CCCO**

| conformer | shape | ΔE (kcal/mol) |
| --- | --- | --- |
| 1 | C1-Si2-C5-C6 59°; Si2-C5-C6-C7 145°; C5-C6-C7-O8 -2°; Si2-C5-C9-C10 -172°; C5-C9-C10-C11 79°; hydrogen bond O12-H···O8 1.97 Å | 0.00 |
| 2 | C1-Si2-C5-C6 41°; Si2-C5-C6-C7 173°; C5-C6-C7-O8 115°; Si2-C5-C9-C10 68°; C5-C9-C10-C11 -173° | 1.21 |
| 3 | C1-Si2-C5-C6 -58°; Si2-C5-C6-C7 142°; C5-C6-C7-O8 -12°; Si2-C5-C9-C10 -170°; C5-C9-C10-C11 67° | 1.27 |
| 4 | C1-Si2-C5-C6 -163°; Si2-C5-C6-C7 82°; C5-C6-C7-O8 8°; Si2-C5-C9-C10 -161°; C5-C9-C10-C11 -178° | 1.56 |
| 5 | C1-Si2-C5-C6 60°; Si2-C5-C6-C7 145°; C5-C6-C7-O8 -11°; Si2-C5-C9-C10 -175°; C5-C9-C10-C11 175° | 1.65 |